Calculated positions (Å), displacements from the relaxed shape (Å), forces (kJ/mol/Å, ±0.9) and work on the way back, half of force times distance (kJ/mol), distorted molecules. Atoms in the order of the SMILES, hydrogens last

CC(C)(C)c1ccc(N=[N+]=[N-])o1:

23
positions, displacements, forces, work
C 1.918 1.249 -0.334 -0.127 0.100 -0.047 337.3 -554.4 228.1 54.5
C 0.854 0.380 0.485 -0.079 -0.024 0.039 -124.9 624.6 -244.4 7.3
C 1.472 -0.684 1.082 -0.025 0.189 0.005 -168.9 -951.9 -46.5 88.0
C 0.174 1.294 1.546 -0.172 -0.005 0.004 525.7 3.4 -43.4 45.3
C -0.145 -0.005 -0.497 -0.009 -0.050 0.039 -90.8 38.9 -358.9 7.6
C -0.336 0.174 -1.852 -0.021 -0.070 0.013 110.1 175.8 -243.2 8.9
C -1.695 -0.333 -2.315 -0.125 0.021 -0.092 715.9 115.2 1827.6 127.6
C -2.164 -0.866 -0.983 -0.109 0.006 0.088 703.9 584.8 -814.5 72.4
N -3.209 -1.570 -0.880 0.030 -0.005 -0.048 -368.2 -246.3 176.8 9.2
N -3.348 -1.874 0.314 0.075 0.039 -0.028 -164.6 -110.1 -29.1 7.9
N -3.676 -2.324 1.280 0.033 -0.039 -0.092 -22.2 -51.4 196.9 8.4
O -1.240 -0.587 -0.055 -0.025 0.061 -0.024 -286.5 -222.8 269.5 6.4
H 2.447 0.551 -1.138 -0.036 0.022 -0.070 -126.4 139.7 140.5 1.1
H 1.746 2.161 -0.726 0.075 0.094 0.013 -125.0 275.6 -105.8 -7.6
H 2.730 1.312 0.475 -0.102 -0.100 0.056 -72.0 49.7 -121.5 2.2
H 2.208 -0.715 1.755 -0.070 -0.097 -0.040 295.6 136.3 239.7 21.8
H 1.875 -1.467 0.235 -0.053 0.056 -0.081 -98.4 159.4 182.7 0.3
H 0.639 -1.388 1.754 -0.078 0.037 0.154 179.3 170.7 -200.1 19.2
H -0.143 2.165 1.093 -0.091 -0.055 -0.023 -126.9 157.7 -56.8 -2.1
H 1.030 1.558 2.243 -0.090 0.001 -0.022 -85.2 5.7 -62.0 -4.5
H -0.429 0.735 2.120 0.030 -0.054 0.051 -279.5 -151.7 164.6 -4.1
H 0.483 0.806 -2.498 0.118 0.049 0.024 -230.1 -186.9 145.9 16.4
H -1.997 -0.441 -3.124 0.045 -0.045 0.063 -498.3 -161.7 -1245.9 46.8

Sum of the work: 533.1 kJ/mol. Energy above the relaxed shape: 530.1 kJ/mol

N#CC(=O)/C=C/[C@@H](O)C(F)F:

16
positions, displacements, forces, work
N 3.343 1.855 -0.523 -0.016 0.009 0.016 198.3 -60.1 -58.1 2.3
C 2.289 2.122 -0.186 0.002 -0.015 0.030 -176.0 88.3 45.0 0.2
C 0.915 2.507 0.188 0.006 0.016 -0.011 -92.2 -186.0 25.9 1.9
O 0.585 3.646 0.340 -0.027 -0.007 -0.007 5.8 70.2 -1.0 0.3
C -0.035 1.333 0.385 -0.019 -0.039 -0.020 91.1 236.7 19.5 5.7
C 0.381 0.091 0.243 0.032 -0.010 0.031 -90.1 -18.3 -6.5 1.5
C -0.569 -1.028 0.410 0.002 0.026 -0.008 -61.4 -92.5 51.5 1.5
O -1.856 -0.605 0.857 -0.026 -0.012 0.023 204.3 227.5 -68.8 4.8
C -0.716 -1.784 -0.893 0.005 0.064 -0.022 69.4 -236.1 144.6 9.0
F -1.579 -2.835 -0.657 -0.030 0.065 -0.028 26.5 18.8 4.2 -0.2
F 0.495 -2.352 -1.226 0.016 -0.003 0.016 -73.1 59.6 5.8 0.6
H -1.011 1.648 0.731 0.001 0.009 0.004 -4.8 -31.6 -14.3 0.2
H 1.371 -0.139 -0.087 0.017 0.004 0.023 45.3 -18.7 -7.9 -0.3
H -0.160 -1.756 1.126 -0.037 -0.020 -0.025 4.9 7.9 -16.6 0.0
H -2.398 -1.333 1.001 -0.011 0.023 -0.002 -112.6 -195.7 27.4 1.7
H -1.138 -1.287 -1.697 0.001 -0.022 -0.007 -35.3 130.0 -150.9 0.9

Sum of the work: 30.0 kJ/mol. Energy above the relaxed shape: 29.9 kJ/mol

FC(F)(F)/C=C/C=N\CCl:

15
positions, displacements, forces, work
F 1.241 -0.767 3.208 0.000 0.000 0.000 39.5 114.9 -52.8 0.0
C 1.678 -0.440 1.924 0.040 0.153 -0.017 -348.4 -1174.0 89.4 97.5
F 2.745 -1.324 1.774 0.000 0.000 0.000 -7.9 132.3 -8.9 0.0
F 1.975 0.688 1.797 0.000 0.000 0.000 230.3 773.1 -59.2 0.0
C 0.569 -1.019 0.991 0.000 0.000 0.000 84.8 160.4 27.9 0.0
C 0.023 -0.194 0.095 0.000 0.000 0.000 -21.6 -25.1 -12.4 0.0
C -1.035 -0.676 -0.797 0.000 0.000 0.000 1.6 11.5 -2.4 0.0
N -1.691 -0.014 -1.669 0.000 0.000 0.000 -4.1 2.4 -4.8 0.0
C -1.414 1.398 -1.814 0.000 0.000 0.000 -2.1 -7.1 1.5 0.0
Cl 0.164 1.692 -2.610 0.000 0.000 0.000 1.9 1.3 -0.6 0.0
H 0.263 -2.052 1.086 0.000 0.000 0.000 27.8 5.7 25.7 0.0
H 0.367 0.826 0.020 0.000 0.000 0.000 -2.8 4.1 -3.9 0.0
H -1.293 -1.727 -0.697 0.000 0.000 0.000 0.3 -0.8 0.5 0.0
H -2.159 1.839 -2.463 0.000 0.000 0.000 0.5 0.2 0.1 0.0
H -1.392 1.922 -0.861 0.000 0.000 0.000 0.0 1.0 0.1 0.0

Sum of the work: 97.5 kJ/mol. Energy above the relaxed shape: 86.2 kJ/mol

CCCSCCC:

21
positions, displacements, forces, work
C 1.806 -1.442 1.853 0.111 0.064 -0.049 -380.5 -348.0 55.9 33.6
C 1.847 -0.428 0.852 0.127 -0.046 -0.026 -266.0 353.0 -208.9 22.3
C 0.706 0.701 1.239 0.055 0.022 0.130 -162.6 -485.0 -1422.8 102.3
S -1.058 0.034 0.841 -0.001 -0.046 -0.260 33.3 564.8 1111.7 157.5
C -1.081 -0.766 -0.449 0.091 -0.129 0.108 -1189.9 1072.7 -884.4 171.1
C -0.711 0.213 -1.831 0.206 -0.115 -0.123 -1211.6 274.1 1111.7 208.9
C -1.795 1.564 -1.853 0.074 0.051 -0.120 44.6 -259.9 417.3 30.0
H 1.721 -0.982 2.829 -0.095 0.130 -0.082 88.7 -41.8 35.0 8.4
H 2.595 -2.145 1.566 0.095 0.071 -0.154 -35.1 -44.2 123.3 12.7
H 0.469 -2.078 1.903 -0.279 -0.035 0.034 384.2 147.2 -50.1 57.0
H 1.767 -0.744 -0.263 0.151 0.049 -0.134 6.6 38.7 191.4 11.4
H 2.743 0.138 0.987 0.053 0.019 0.086 93.0 28.3 -29.6 -1.5
H 0.705 1.551 0.451 -0.044 0.066 0.068 56.5 -115.7 123.4 0.9
H 0.872 1.073 2.039 0.104 -0.049 -0.060 119.0 395.3 1010.7 33.8
H -2.390 -1.010 -0.500 -0.197 0.010 0.106 380.3 28.4 -21.4 38.5
H -0.605 -1.454 -0.536 -0.101 0.042 0.085 922.6 -1442.9 -175.9 84.4
H -0.959 -0.169 -2.561 0.049 0.070 0.076 -301.7 -708.3 -1244.2 79.5
H 0.070 0.547 -1.663 -0.045 -0.133 0.005 1298.5 499.3 195.7 61.9
H -2.822 1.136 -1.669 0.083 -0.040 0.122 72.4 30.2 -117.2 4.7
H -1.706 1.975 -0.755 0.064 -0.136 0.073 39.5 13.5 -223.3 7.8
H -1.694 2.263 -2.668 -0.020 0.110 -0.076 8.2 0.2 1.5 0.1

Sum of the work: 1125.4 kJ/mol. Energy above the relaxed shape: 1062.3 kJ/mol

C[Si](C)(C)C(=O)C(=O)S:

19
positions, displacements, forces, work
C -1.572 -0.618 1.123 0.000 0.000 0.000 -1.0 1.4 -0.6 0.0
Si -0.517 0.219 -0.162 0.000 0.000 0.000 6.7 4.6 21.7 0.0
C -1.240 0.050 -1.865 0.000 0.000 0.000 3.0 -3.0 -1.0 0.0
C -0.174 1.997 0.271 0.000 0.000 0.000 -1.7 -0.6 -1.1 0.0
C 1.174 -0.717 -0.263 0.000 0.000 0.000 20.7 -24.4 -44.0 0.0
O 1.567 -1.268 -1.272 0.000 0.000 0.000 -15.6 -18.1 -76.7 0.0
C 2.086 -0.799 0.919 0.041 -0.054 -0.100 -238.4 318.0 580.0 42.5
O 1.636 -0.198 2.015 0.000 0.000 0.000 170.5 -228.2 -416.9 0.0
S 3.586 -1.586 0.922 0.000 0.000 0.000 29.6 -29.5 -41.4 0.0
H -1.723 -1.672 0.890 0.000 0.000 0.000 -0.4 -1.4 -0.1 0.0
H -1.112 -0.543 2.107 0.000 0.000 0.000 1.6 0.2 -1.9 0.0
H -2.554 -0.144 1.164 0.000 0.000 0.000 -0.7 -0.6 -0.7 0.0
H -2.213 0.540 -1.920 0.000 0.000 0.000 0.6 0.7 1.5 0.0
H -0.589 0.501 -2.614 0.000 0.000 0.000 -0.2 -0.1 -0.5 0.0
H -1.374 -0.999 -2.130 0.000 0.000 0.000 0.2 -0.1 -0.8 0.0
H 0.263 2.072 1.266 0.000 0.000 0.000 0.6 -2.2 -0.9 0.0
H -1.103 2.570 0.258 0.000 0.000 0.000 0.2 0.2 -1.0 0.0
H 0.510 2.457 -0.443 0.000 0.000 0.000 -0.1 0.7 -0.5 0.0
H 3.387 -1.916 -0.365 0.000 0.000 0.000 24.6 -17.8 -14.7 0.0

Sum of the work: 42.5 kJ/mol. Energy above the relaxed shape: 46.8 kJ/mol

CS(=O)(=O)/C=C\[C@@H]1C[C@H]1[N+](=O)[O-]:

21
positions, displacements, forces, work
C -1.242 -1.435 -2.044 0.019 0.109 0.123 65.8 -326.1 -586.5 53.2
S -1.055 -2.100 -0.588 0.011 0.057 -0.066 -67.9 -549.0 731.4 40.2
O -1.988 -3.356 -0.250 0.010 -0.130 0.082 289.0 483.1 -201.3 38.2
O 0.386 -2.352 -0.393 0.052 0.016 -0.093 -194.4 78.4 -39.9 2.6
C -1.682 -0.782 0.554 -0.050 0.038 0.079 922.1 66.6 -224.1 30.6
C -0.760 0.189 0.945 0.116 0.023 -0.022 -625.3 -153.0 276.2 41.1
C 0.651 0.280 0.877 0.087 -0.109 0.096 -258.9 567.5 332.5 26.2
C 1.336 1.070 1.996 -0.007 -0.008 0.128 425.0 -297.0 -1061.1 68.2
C 0.892 1.794 0.584 -0.105 -0.038 -0.049 357.2 -219.2 233.8 20.3
N 1.998 2.090 -0.283 -0.061 -0.005 0.058 375.6 296.1 -479.3 26.1
O 2.043 3.176 -1.040 0.123 0.090 0.002 -238.9 -181.5 290.2 22.6
O 2.999 1.384 -0.498 0.005 0.072 -0.103 -167.2 -135.4 207.3 16.0
H -1.087 -2.473 -2.767 -0.124 -0.116 0.059 4.9 274.0 164.0 11.4
H -0.596 -0.659 -2.368 0.018 0.024 -0.063 85.4 44.7 21.1 -0.6
H -2.209 -1.229 -2.304 0.095 0.058 0.026 -256.7 76.0 -12.2 10.1
H -2.626 -0.869 0.687 0.066 0.003 0.005 -587.5 -5.1 117.2 19.1
H -1.342 0.877 1.732 0.045 -0.026 0.151 164.3 -91.4 -172.3 8.1
H 1.098 -0.197 0.176 -0.020 0.127 -0.017 333.8 -369.9 -343.4 23.9
H 2.376 0.763 2.022 0.004 -0.013 0.047 -0.7 58.5 10.6 0.1
H 0.921 1.340 2.768 0.098 -0.031 0.000 -444.6 244.5 732.7 25.6
H 0.249 2.587 0.618 -0.023 -0.040 -0.018 -181.1 138.3 2.9 0.7

Sum of the work: 483.7 kJ/mol. Energy above the relaxed shape: 493.5 kJ/mol